Geometry and vibrations of C#CN1C[C@H](Br)CC1=O, C6H6BrNO, calculated (isolated molecules, Å, at the energy minimum):

Vibrational wavenumbers, cm⁻¹: 54, 88, 135, 163, 295, 305, 404, 426, 512, 536, 555, 591, 626, 681, 706, 801, 910, 958, 1020, 1051, 1076, 1172, 1205, 1240, 1271, 1277, 1307, 1333, 1419, 1461, 1520, 1814, 2213, 3028, 3051, 3133, 3157, 3159, 3473
Zero-point energy: 2.983 eV
Entropy at 298.15 K (vibrations below 60 cm^-1 counted as 60): 394.3 J/(mol K)
Rotational constants (GHz): 2.100, 0.706, 0.622

15
C#CN1C[C@H](Br)CC1=O C6H6BrNO
C -2.0284 -0.3382 0.1859
H -0.3339 -0.3180 -1.9243
N -0.7035 -0.1098 0.1368
H 1.5911 1.4194 0.9909
C 1.4485 0.1207 -0.7226
C 1.4858 0.3522 0.7788
Br 2.0178 -1.6993 -1.1300
C -3.2154 -0.5375 0.2000
H -4.2591 -0.7232 0.2274
C -0.0229 0.2978 -1.0857
H 2.2718 -0.1840 1.2991
C 0.1127 -0.0766 1.2622
O -0.2360 -0.3148 2.3874
H -0.2336 1.3471 -1.3108
H 2.1050 0.7642 -1.2951